Dissociation curves, calculated (isolated molecules, molecules kept rigid in the shapes that they have in contact, zero with the same shapes far apart, machine-learned potential, ±0.4 kJ/mol):

Clc1ccccc1 and C[N+](=O)[O-], C···N

distance (Å): interaction energy (kJ/mol)
2.76: -9.0
2.96: -18.6
3.16: -20.8
3.36: -19.6
3.56: -17.2
3.86: -13.3
4.16: -10.1
4.66: -6.3
5.16: -4.1
6.16: -1.9
7.16: -1.1
9.16: -0.4

C[SiH2]P(C)C and Nc1ccccc1, Si···C

3.30: -16.0
3.50: -26.1
3.70: -28.5
3.90: -27.1
4.10: -24.1
4.40: -19.0
4.70: -14.4
5.20: -8.9
5.70: -5.7
6.70: -2.3
7.70: -1.0
9.70: -0.3

O=C[O-] and CC, O···C

2.97: -13.1
3.17: -21.0
3.37: -22.9
3.57: -21.8
3.77: -19.5
4.07: -15.7
4.37: -12.3
4.87: -8.1
5.37: -5.3
6.37: -2.6
7.37: -1.5
9.37: -0.6

CCCl and c1ccsc1, Cl···C

3.30: -6.8
3.50: -13.5
3.70: -15.1
3.90: -14.3
4.10: -12.5
4.40: -9.7
4.70: -7.2
5.20: -4.4
5.70: -2.7
6.70: -1.2
7.70: -0.6
9.70: -0.2

S=CC1CC1 and OC=O, S···H

1.85: -15.9
2.05: -37.5
2.25: -42.3
2.45: -39.8
2.65: -34.6
2.95: -26.4
3.25: -19.5
3.75: -11.9
4.25: -7.5
5.25: -3.5
6.25: -1.7
8.25: -0.7

CF and CSSC, C···S

3.55: -6.7
3.75: -12.0
3.95: -13.2
4.15: -12.5
4.35: -11.1
4.65: -8.6
4.95: -6.5
5.45: -4.0
5.95: -2.5
6.95: -1.2
7.95: -0.6
9.95: -0.2